**Conformers (computed, gas phase, atoms numbered as in the SMILES, hydrogens last, from a machine-learned potential, ±0.1 kcal/mol)**

CN(C)/N=C/C=C\C(F)(F)F:

conformer,shape,relative energy (kcal/mol)
1,C1-N2-N4-C5 -157°; N4-C5-C6-C7 -180°; C6-C7-C8-F9 58°,0.00
2,C1-N2-N4-C5 158°; N4-C5-C6-C7 -3°; C6-C7-C8-F9 63°,5.35
3,C1-N2-N4-C5 17°; N4-C5-C6-C7 19°; C6-C7-C8-F9 49°,5.39

CN(C)/N=C\C=C/C(F)(F)F:

conformer,shape,relative energy (kcal/mol)
1,C1-N2-N4-C5 -164°; N4-C5-C6-C7 -167°; C6-C7-C8-F9 52°,0.00
2,C1-N2-N4-C5 165°; N4-C5-C6-C7 164°; C6-C7-C8-F9 105°,0.09

CN(C)/N=C\C=C\C(F)F:

conformer,shape,relative energy (kcal/mol)
1,C1-N2-N4-C5 -80°; N4-C5-C6-C7 172°; C6-C7-C8-F9 -123°,0.00
2,C1-N2-N4-C5 79°; N4-C5-C6-C7 -172°; C6-C7-C8-F9 124°,0.75
3,C1-N2-N4-C5 168°; N4-C5-C6-C7 -11°; C6-C7-C8-F9 -121°,2.96
4,C1-N2-N4-C5 73°; N4-C5-C6-C7 10°; C6-C7-C8-F9 7°,3.22

CN(C)/N=C/C=C/C(N)=O:

conformer,shape,relative energy (kcal/mol)
1,C1-N2-N4-C5 157°; N4-C5-C6-C7 -179°; C6-C7-C8-N9 -179°; C7-C8-N9-H20 13°,0.00
2,C1-N2-N4-C5 17°; N4-C5-C6-C7 -180°; C6-C7-C8-N9 -14°; C7-C8-N9-H20 -172°,0.60
3,C1-N2-N4-C5 -16°; N4-C5-C6-C7 5°; C6-C7-C8-N9 179°; C7-C8-N9-H20 -11°,1.97
4,C1-N2-N4-C5 16°; N4-C5-C6-C7 -2°; C6-C7-C8-N9 21°; C7-C8-N9-H20 171°,3.95

CN(C)/N=C/C=C\C(N)=O:

conformer,shape,relative energy (kcal/mol)
1,C1-N2-N4-C5 -16°; N4-C5-C6-C7 179°; C6-C7-C8-N9 -177°; C7-C8-N9-H20 173°,0.00
2,C1-N2-N4-C5 157°; N4-C5-C6-C7 -177°; C6-C7-C8-N9 36°; C7-C8-N9-H20 168°,3.17
3,C1-N2-N4-C5 -155°; N4-C5-C6-C7 -8°; C6-C7-C8-N9 9°; C7-C8-N9-H20 -3°; hydrogen bond N9-H···N4 1.87 Å,4.22

CN(C)/N=C/C=C/C1CC1:

conformer,shape,relative energy (kcal/mol)
1,C1-N2-N4-C5 -19°; N4-C5-C6-C7 179°; C6-C7-C8-C9 -147°,0.00
2,C1-N2-N4-C5 19°; N4-C5-C6-C7 -178°; C6-C7-C8-C9 19°,1.19
3,C1-N2-N4-C5 -152°; N4-C5-C6-C7 12°; C6-C7-C8-C9 -145°,2.76